Effects of one substituent, computed (isolated molecules, 298.15 K, machine-learned potential, ±2 kJ/mol)

**Bond dissociation enthalpy**

{"substituent": "amino", "molecule": "COC(=O)CC(C)(C)N", "product": "[CH2]C(C)(N)CC(=O)OC + [H]", "bond_dissociation_enthalpy_kj_per_mol": 426}
{"substituent": "hydroxymethyl", "molecule": "COC(=O)CC(C)(C)CO", "product": "[CH2]C(C)(CO)CC(=O)OC + [H]", "bond_dissociation_enthalpy_kj_per_mol": 430}
{"substituent": "hydroxy", "molecule": "COC(=O)CC(C)(C)O", "product": "[CH2]C(C)(O)CC(=O)OC + [H]", "bond_dissociation_enthalpy_kj_per_mol": 431}
{"substituent": "nitro", "molecule": "COC(=O)CC(C)(C)[N+](=O)[O-]", "product": "[CH2]C(C)(CC(=O)OC)[N+](=O)[O-] + [H]", "bond_dissociation_enthalpy_kj_per_mol": 431}
{"substituent": "ethynyl", "molecule": "C#CC(C)(C)CC(=O)OC", "product": "C#CC([CH2])(C)CC(=O)OC + [H]", "bond_dissociation_enthalpy_kj_per_mol": 431}

{"substituent": "bromo", "molecule": "O=C(OCBr)OCOc1ccccc1", "product": "[O]C(=O)OCOc1ccccc1 + [CH2]Br", "bond_dissociation_enthalpy_kj_per_mol": 365}
{"substituent": "amino", "molecule": "NCOC(=O)OCOc1ccccc1", "product": "[CH2]N + [O]C(=O)OCOc1ccccc1", "bond_dissociation_enthalpy_kj_per_mol": 371}
{"substituent": "carboxymethyl", "molecule": "O=C(O)CCOC(=O)OCOc1ccccc1", "product": "[CH2]CC(=O)O + [O]C(=O)OCOc1ccccc1", "bond_dissociation_enthalpy_kj_per_mol": 377}
{"substituent": "isopropyl", "molecule": "CC(C)COC(=O)OCOc1ccccc1", "product": "[CH2]C(C)C + [O]C(=O)OCOc1ccccc1", "bond_dissociation_enthalpy_kj_per_mol": 383}
{"substituent": "tert-butyl", "molecule": "CC(C)(C)COC(=O)OCOc1ccccc1", "product": "[CH2]C(C)(C)C + [O]C(=O)OCOc1ccccc1", "bond_dissociation_enthalpy_kj_per_mol": 385}

**Deprotonation enthalpy**

{"substituent": "formyl", "molecule": "CN(CF)C(=O)CC=O", "product": "CN(CF)C(=O)[CH-]C=O", "deprotonation_enthalpy_kj_per_mol": 1416}
{"substituent": "methylsulfonyl", "molecule": "CN(CF)C(=O)CS(C)(=O)=O", "product": "CN(CF)C(=O)[CH-]S(C)(=O)=O", "deprotonation_enthalpy_kj_per_mol": 1427}
{"substituent": "carbamoyl", "molecule": "CN(CF)C(=O)CC(N)=O", "product": "CN(CF)C(=O)[CH-]C(N)=O", "deprotonation_enthalpy_kj_per_mol": 1439}
{"substituent": "phenyl", "molecule": "CN(CF)C(=O)Cc1ccccc1", "product": "CN(CF)C(=O)[CH-]c1ccccc1", "deprotonation_enthalpy_kj_per_mol": 1478}
{"substituent": "mercapto", "molecule": "CN(CF)C(=O)CS", "product": "CN(CF)C(=O)[CH-]S", "deprotonation_enthalpy_kj_per_mol": 1501}